Effects of one substituent, computed (isolated molecules, 298.15 K, machine-learned potential, ±1.9 kJ/mol)

Bond dissociation enthalpy

substituent: molecule, product, bond dissociation enthalpy (kJ/mol)
vinyl: C=CC(C)CNC(C)=O, C=C[C](C)CNC(C)=O + [H], 354
formyl: CC(=O)NCC(C)C=O, C[C](C=O)CNC(C)=O + [H], 368
ethynyl: C#CC(C)CNC(C)=O, C#C[C](C)CNC(C)=O + [H], 370
phenyl: CC(=O)NCC(C)c1ccccc1, C[C](CNC(C)=O)c1ccccc1 + [H], 373
acetyl: CC(=O)NCC(C)C(C)=O, C[C](CNC(C)=O)C(C)=O + [H], 375
amino: CC(=O)NCC(C)N, C[C](N)CNC(C)=O + [H], 383
carboxy: CC(=O)NCC(C)C(=O)O, C[C](CNC(C)=O)C(=O)O + [H], 384
cyano: CC(=O)NCC(C)C#N, C[C](C#N)CNC(C)=O + [H], 385
carbamoyl: CC(=O)NCC(C)C(N)=O, C[C](CNC(C)=O)C(N)=O + [H], 385
methoxycarbonyl: COC(=O)C(C)CNC(C)=O, COC(=O)[C](C)CNC(C)=O + [H], 385
hydroxy: CC(=O)NCC(C)O, C[C](O)CNC(C)=O + [H], 386
methylthio: CSC(C)CNC(C)=O, CS[C](C)CNC(C)=O + [H], 390
mercapto: CC(=O)NCC(C)S, C[C](S)CNC(C)=O + [H], 391
dimethylamino: CC(=O)NCC(C)N(C)C, C[C](CNC(C)=O)N(C)C + [H], 391
acetamido: CC(=O)NCC(C)NC(C)=O, C[C](CNC(C)=O)NC(C)=O + [H], 395
nitro: CC(=O)NCC(C)[N+](=O)[O-], C[C](CNC(C)=O)[N+](=O)[O-] + [H], 396
dimethoxyphosphoryl: COP(=O)(OC)C(C)CNC(C)=O, COP(=O)(OC)[C](C)CNC(C)=O + [H], 399
methoxy: COC(C)CNC(C)=O, CO[C](C)CNC(C)=O + [H], 401
cyclopropyl: CC(=O)NCC(C)C1CC1, C[C](CNC(C)=O)C1CC1 + [H], 405
isopropyl: CC(=O)NCC(C)C(C)C, C[C](CNC(C)=O)C(C)C + [H], 406
tert-butyl: CC(=O)NCC(C)C(C)(C)C, C[C](CNC(C)=O)C(C)(C)C + [H], 407
benzyl: CC(=O)NCC(C)Cc1ccccc1, C[C](CNC(C)=O)Cc1ccccc1 + [H], 407
methyl: CC(=O)NCC(C)C, C[C](C)CNC(C)=O + [H], 408
chloro: CC(=O)NCC(C)Cl, C[C](Cl)CNC(C)=O + [H], 408
ethyl: CCC(C)CNC(C)=O, CC[C](C)CNC(C)=O + [H], 409
methylsulfonyl: CC(=O)NCC(C)S(C)(=O)=O, C[C](CNC(C)=O)S(C)(=O)=O + [H], 410
aminomethyl: CC(=O)NCC(C)CN, C[C](CN)CNC(C)=O + [H], 411
bromo: CC(=O)NCC(C)Br, C[C](Br)CNC(C)=O + [H], 412
hydroxymethyl: CC(=O)NCC(C)CO, C[C](CO)CNC(C)=O + [H], 412
acetoxy: CC(=O)NCC(C)OC(C)=O, C[C](CNC(C)=O)OC(C)=O + [H], 413
fluoro: CC(=O)NCC(C)F, C[C](F)CNC(C)=O + [H], 415
H: CCCNC(C)=O, C[CH]CNC(C)=O + [H], 415
trifluoromethyl: CC(=O)NCC(C)C(F)(F)F, C[C](CNC(C)=O)C(F)(F)F + [H], 418

substituent: molecule, product, bond dissociation enthalpy (kJ/mol)
vinyl: C=CCCC=C, [CH2]C=C + [CH2]C=C, 251
4-cyanophenyl: C=CCCc1ccc(C#N)cc1, [CH2]C=C + [CH2]c1ccc(C#N)cc1, 261
methylthio: C=CCCSC, [CH2]C=C + [CH2]SC, 280
cyano: C=CCCC#N, [CH2]C=C + [CH2]C#N, 287
mercapto: C=CCCS, [CH2]C=C + [CH2]S, 290
acetamido: C=CCCNC(C)=O, [CH2]C=C + [CH2]NC(C)=O, 290
methoxycarbonyl: C=CCCC(=O)OC, [CH2]C=C + [CH2]C(=O)OC, 299
carboxy: C=CCCC(=O)O, [CH2]C=C + [CH2]C(=O)O, 299
methoxy: C=CCCOC, [CH2]C=C + [CH2]OC, 301
methyl: C=CCCC, [CH2]C=C + [CH2]C, 310
ethyl: C=CCCCC, [CH2]C=C + [CH2]CC, 312
isopropyl: C=CCCC(C)C, [CH2]C=C + [CH2]C(C)C, 312
H: C=CCC (1-butene), [CH2]C=C + [CH3], 314
chloromethyl: C=CCCCCl, [CH2]C=C + [CH2]CCl, 314
allyl: C=CCCCC=C, [CH2]C=C + [CH2]CC=C, 314
carboxymethyl: C=CCCCC(=O)O, [CH2]C=C + [CH2]CC(=O)O, 315
nitrooxy: C=CCCO[N+](=O)[O-], [CH2]C=C + [CH2]O[N+](=O)[O-], 316
dimethoxyphosphoryloxy: C=CCCOP(=O)(OC)OC, [CH2]C=C + [CH2]OP(=O)(OC)OC, 319

Deprotonation enthalpy

substituent: molecule, product, deprotonation enthalpy (kJ/mol)
nitro: C=CC(O)C(=O)OC[N+](=O)[O-], C=CC(O)C(=O)O[CH-][N+](=O)[O-], 1455
formyl: C=CC(O)C(=O)OCC=O, C=CC(O)C(=O)O[CH-]C=O, 1469
acetyl: C=CC(O)C(=O)OCC(C)=O, C=CC(O)C(=O)O[CH-]C(C)=O, 1479
carboxy: C=CC(O)C(=O)OCC(=O)O, C=CC(O)C(=O)O[CH-]C(=O)O, 1490
cyano: C=CC(O)C(=O)OCC#N, C=CC(O)C(=O)O[CH-]C#N, 1493
methylsulfonyl: C=CC(O)C(=O)OCS(C)(=O)=O, C=CC(O)C(=O)O[CH-]S(C)(=O)=O, 1495
methoxycarbonyl: C=CC(O)C(=O)OCC(=O)OC, C=CC(O)C(=O)O[CH-]C(=O)OC, 1510
carbamoyl: C=CC(O)C(=O)OCC(N)=O, C=CC(O)C(=O)O[CH-]C(N)=O, 1516